Bonds broken and formed, calculated (gas phase, 298.15 K, bond dissociation enthalpies in kJ/mol, ±2 kJ/mol)

CC(=O)OCC(C)(C)C(C)=O + N -> CC(=O)ON + CC(=O)C(C)(C)C; broken O-C in CC(=O)OCC(C)(C)C(C)=O 375.2, N-H in N 448.6; formed O-N in CC(=O)ON 238.4, C-H in CC(=O)C(C)(C)C 424.6; ΔH 823.8 - 663.0 = 160.8 kJ/mol

CC(=O)OCC(C)(C)CN + Cl -> CC(=O)OCC(C)(CN)CCl + [H][H]; broken C-H in CC(=O)OCC(C)(C)CN 428.5, Cl-H in Cl 431.1; formed C-Cl in CC(=O)OCC(C)(CN)CCl 358.3, H-H in [H][H] 435.4; ΔH 859.6 - 793.7 = 65.9 kJ/mol

CC(=O)OCC(C)(C)Cc1ccccc1 + Cl -> CCl + CC(=O)OCC(C)Cc1ccccc1; broken C-C in CC(=O)OCC(C)(C)Cc1ccccc1 366.1, Cl-H in Cl 431.1; formed C-Cl in CCl 349.7, C-H in CC(=O)OCC(C)Cc1ccccc1 405.0; ΔH 797.2 - 754.7 = 42.5 kJ/mol

CC(=O)OCC(C)(C)Cl + Cl -> ClCl + CC(=O)OCC(C)C; broken Cl-C in CC(=O)OCC(C)(C)Cl 354.7, Cl-H in Cl 431.1; formed Cl-Cl in ClCl 242.0, C-H in CC(=O)OCC(C)C 408.0; ΔH 785.8 - 650.0 = 135.8 kJ/mol

CC(=O)OCC(C)(C)F + O -> CC(=O)O + CC(C)(F)CO; broken C-O in CC(=O)OCC(C)(C)F 413.9, O-H in O 496.4; formed C-O in CC(=O)O 457.5, O-H in CC(C)(F)CO 444.0; ΔH 910.3 - 901.5 = 8.8 kJ/mol